## Computed effects of one substituent (isolated molecules, 298.15 K, ±2 kJ/mol)

### Bond dissociation enthalpy

| substituent | molecule | product | bond dissociation enthalpy (kJ/mol) |
| --- | --- | --- | --- |
| cyclopropyl | NCc1cccc2cc(C3CC3)[nH]c12 | NCc1c[c]cc2cc(C3CC3)[nH]c12 + [H] | 472.3 |
| trifluoromethyl | NCc1cccc2cc(C(F)(F)F)[nH]c12 | NCc1c[c]cc2cc(C(F)(F)F)[nH]c12 + [H] | 473.5 |
| vinyl | C=Cc1cc2cccc(CN)c2[nH]1 | C=Cc1cc2c[c]cc(CN)c2[nH]1 + [H] | 472.7 |
| carbamoyl | NCc1cccc2cc(C(N)=O)[nH]c12 | NCc1c[c]cc2cc(C(N)=O)[nH]c12 + [H] | 472.9 |
| mercapto | NCc1cccc2cc(S)[nH]c12 | NCc1c[c]cc2cc(S)[nH]c12 + [H] | 472.9 |
| acetyl | CC(=O)c1cc2cccc(CN)c2[nH]1 | CC(=O)c1cc2c[c]cc(CN)c2[nH]1 + [H] | 473.1 |
| formyl | NCc1cccc2cc(C=O)[nH]c12 | NCc1c[c]cc2cc(C=O)[nH]c12 + [H] | 473.5 |
| nitro | NCc1cccc2cc([N+](=O)[O-])[nH]c12 | NCc1c[c]cc2cc([N+](=O)[O-])[nH]c12 + [H] | 473.9 |
| ethynyl | C#Cc1cc2cccc(CN)c2[nH]1 | C#Cc1cc2c[c]cc(CN)c2[nH]1 + [H] | 473.0 |
| H | NCc1cccc2cc[nH]c12 | NCc1c[c]cc2cc[nH]c12 + [H] | 472.5 |
| ethyl | CCc1cc2cccc(CN)c2[nH]1 | CCc1cc2c[c]cc(CN)c2[nH]1 + [H] | 472.3 |
| amino | NCc1cccc2cc(N)[nH]c12 | NCc1c[c]cc2cc(N)[nH]c12 + [H] | 471.9 |

| substituent | molecule | product | bond dissociation enthalpy (kJ/mol) |
| --- | --- | --- | --- |
| ethynyl | C#CCC(C)(OC)OC | C#CCC(C)(O[CH2])OC + [H] | 403.5 |
| hydroxy | COC(C)(CO)OC | [CH2]OC(C)(CO)OC + [H] | 404.7 |
| vinyl | C=CCC(C)(OC)OC | [CH2]OC(C)(CC=C)OC + [H] | 402.1 |
| methoxycarbonyl | COC(=O)CC(C)(OC)OC | [CH2]OC(C)(CC(=O)OC)OC + [H] | 406.4 |
| H | COC(C)(C)OC | [CH2]OC(C)(C)OC + [H] | 402.0 |
| phenyl | COC(C)(Cc1ccccc1)OC | [CH2]OC(C)(Cc1ccccc1)OC + [H] | 401.3 |
| allyl | C=CCCC(C)(OC)OC | [CH2]OC(C)(CCC=C)OC + [H] | 407.5 |

### Deprotonation enthalpy

| substituent | molecule | product | deprotonation enthalpy (kJ/mol) |
| --- | --- | --- | --- |
| phenoxy | O=C(CBr)CC(O)Oc1ccccc1 | O=C(CBr)CC([O-])Oc1ccccc1 | 1429.9 |
| cyano | N#CC(O)CC(=O)CBr | N#CC([O-])CC(=O)CBr | 1429.5 |
| acetamido | CC(=O)NC(O)CC(=O)CBr | CC(=O)NC([O-])CC(=O)CBr | 1461.2 |
| H | O=C(CBr)CCO | O=C(CBr)CC[O-] | 1506.1 |
| ethynyl | C#CC(O)CC(=O)CBr | C#CC([O-])CC(=O)CBr | 1474.0 |
| vinyl | C=CC(O)CC(=O)CBr | C=CC([O-])CC(=O)CBr | 1485.1 |
| mercapto | O=C(CBr)CC(O)S | O=C(CBr)CC([O-])S | 1437.5 |
| 4-cyanophenyl | N#Cc1ccc(C(O)CC(=O)CBr)cc1 | N#Cc1ccc(C([O-])CC(=O)CBr)cc1 | 1444.9 |